## Bond lengths and angles of c1ccc(SC[C@H](Nc2cnccn2)c2nccnn2)nc1, computed (gas phase, atoms numbered as in the SMILES, hydrogens last)

bond: length (Å)
C1:C2: 1.394
C2:C3: 1.381
C3:C4: 1.402
C4-S5: 1.760
S5-C6: 1.811
C6-C7: 1.531
C7-N8: 1.432
N8-C9: 1.359
C9:C10: 1.416
C10:N11: 1.315
N11:C12: 1.348
C12:C13: 1.378
C13:N14: 1.342
C7-C15: 1.517
C15:N16: 1.337
N16:C17: 1.322
C17:C18: 1.393
C18:N19: 1.327
N19:N20: 1.330
C4:N21: 1.330
N21:C22: 1.342
C22:C1: 1.382
N14:C9: 1.331
N20:C15: 1.332

angle: value (degrees)
C2-C1-C22: 118.1
C1-C2-C3: 119.2
C2-C3-C4: 118.5
C3-C4-S5: 116.4
C3-C4-N21: 122.8
S5-C4-N21: 120.7
C4-S5-C6: 104.7
S5-C6-C7: 116.6
C6-C7-N8: 110.3
C6-C7-C15: 110.1
N8-C7-C15: 113.8
C7-N8-C9: 121.3
N8-C9-C10: 120.3
N8-C9-N14: 118.6